Bonds broken and formed, computed (isolated molecules, 298.15 K, bond dissociation enthalpies in kcal/mol, ±0.6 kcal/mol)

C=CC(OC=CCO)OC(C)=O + hydrogen peroxide (OO) -> OCC=COO + C=CC(O)OC(C)=O
Broken: O-C in C=CC(OC=CCO)OC(C)=O 51.9, O-O in hydrogen peroxide (OO) 50.1
Formed: O-O in OCC=COO 20.3, C-O in C=CC(O)OC(C)=O 86.5
ΔH = 102.0 - 106.8 = -4.8 kcal/mol